Calculated positions (Å) and forces (eV/Å, ±0.009), distorted molecules. Atoms in the order of the SMILES, hydrogens last

CN(C)[C@@H]1C=C([S@@](C)=O)C1:

Energy above the relaxed shape: 6.710 eV

{"atoms": ["C", "N", "C", "C", "C", "C", "S", "C", "O", "C", "H", "H", "H", "H", "H", "H", "H", "H", "H", "H", "H", "H", "H"],
 "positions": [[0.09, 2.388, -1.666], [0.03, 1.029, -1.58], [0.234, 0.111, -2.699], [0.715, 0.426, -0.33], [0.79, -1.171, 0.1], [0.372, -0.774, 1.173], [0.017, -1.875, 2.539], [-1.644, -1.627, 2.874], [0.086, -3.248, 2.053], [0.271, 0.679, 1.088], [-0.085, 2.732, -0.532], [-0.495, 2.57, -2.453], [1.318, 2.547, -1.912], [0.026, -1.022, -2.683], [1.458, 0.191, -2.891], [-0.387, 0.394, -3.494], [2.013, 0.605, -0.46], [0.891, -2.244, -0.373], [-1.747, -0.199, 2.907], [-2.368, -1.834, 1.935], [-2.261, -2.003, 3.556], [-0.59, 1.096, 0.933], [1.049, 1.32, 1.687]],
 "forces": [[6.306, -0.052, 4.157], [-1.229, -7.808, 4.326], [3.753, -0.134, 0.448], [5.629, -0.491, -4.303], [1.372, -2.415, -9.929], [-4.323, 0.465, 9.448], [1.452, -0.046, 2.049], [-2.186, 6.984, -6.267], [0.474, -1.277, -0.952], [6.026, 0.332, 0.681], [-0.072, 0.243, -3.029], [-2.402, 2.383, -2.652], [-2.666, 0.918, 0.333], [0.139, 1.781, 1.387], [-2.75, -0.271, -0.472], [-0.266, 0.989, -1.516], [-3.234, 0.255, 0.172], [0.005, 2.55, 1.013], [0.215, -4.186, 0.233], [2.054, 0.431, 1.287], [-1.083, -1.773, 4.0], [-5.418, 2.304, 0.471], [-1.793, -1.182, -0.883]]}

Bond to hydrogen, length, relaxed length, force on H away from its neighbour:
C1–H11 1.198 1.089 -2.787
C1–H12 0.997 1.089 3.936
C1–H13 1.262 1.101 -2.543
C3–H14 1.152 1.087 -1.757
C3–H15 1.242 1.101 -2.656
C3–H16 1.048 1.089 1.575
C4–H17 1.317 1.103 -3.170
C5–H18 1.177 1.079 -2.731
C8–H19 1.432 1.088 -4.184
C8–H20 1.204 1.088 -2.314
C8–H21 0.994 1.087 4.089
C10–H22 0.969 1.090 5.729
C10–H23 1.173 1.088 -2.287

COC(=O)CCCCON=O:

Energy above the relaxed shape: 0.525 eV

{"atoms": ["C", "O", "C", "O", "C", "C", "C", "C", "O", "N", "O", "H", "H", "H", "H", "H", "H", "H", "H", "H", "H", "H"],
 "positions": [[0.439, 2.552, 1.806], [1.082, 1.749, 0.856], [0.711, 0.459, 0.892], [-0.109, -0.004, 1.661], [1.458, -0.409, -0.095], [0.886, -1.744, -0.263], [-0.221, -1.84, -1.329], [-1.511, -1.11, -0.925], [-1.225, 0.369, -1.156], [-2.253, 1.166, -0.638], [-2.037, 2.279, -0.798], [0.631, 2.264, 2.808], [0.859, 3.57, 1.637], [-0.623, 2.581, 1.606], [1.578, 0.153, -1.047], [2.52, -0.458, 0.299], [0.605, -2.172, 0.638], [1.679, -2.436, -0.667], [-0.563, -2.922, -1.426], [0.062, -1.508, -2.319], [-1.756, -1.206, 0.094], [-2.34, -1.339, -1.632]],
 "forces": [[-0.061, 2.209, -0.641], [0.343, -1.228, -0.394], [-0.296, -0.761, 0.113], [0.4, 0.7, -0.227], [2.109, 2.306, 0.2], [0.958, -1.719, -3.413], [-1.813, -1.076, 1.208], [0.509, 1.798, -2.483], [0.236, -1.439, -0.008], [-0.935, -2.953, 0.601], [0.61, 2.907, -0.421], [0.153, -0.514, 0.806], [-0.37, -0.734, 0.195], [-0.259, -0.044, 0.143], [-0.26, -0.367, 0.501], [-1.087, -0.033, -0.243], [-0.85, -0.623, 1.733], [-0.444, 0.699, 0.462], [0.642, 1.112, 0.07], [0.347, 0.123, -0.07], [-0.407, -0.321, 1.103], [0.476, -0.039, 0.765]]}

Bond to hydrogen, length, relaxed length, force on H away from its neighbour:
C1–H12 1.060 1.087 0.929
C1–H13 1.114 1.084 -0.840
C1–H14 1.081 1.086 0.227
C5–H15 1.112 1.088 -0.642
C5–H16 1.134 1.092 -1.101
C6–H17 1.036 1.090 1.994
C6–H18 1.127 1.091 -0.907
C7–H19 1.139 1.091 -1.255
C7–H20 1.082 1.092 0.193
C8–H21 1.052 1.089 1.192
C8–H22 1.113 1.090 -0.832